Conformers (calculated, isolated molecules, atoms numbered as in the SMILES, hydrogens last, machine-learned potential, ±0.1 kcal/mol)

O[C@@H](c1ncc[nH]1)N1CNC[C@@H]2CCCC[C@H]21

conformer: shape, relative energy (kcal/mol)
- 1: H18-O1-C2-C3 -168°; O1-C2-C3-N4 -171°; O1-C2-N8-C9 -68°; C2 on N8 equatorial; C13 on C12 equatorial; C16 on C17 equatorial; C11 on C12 equatorial; N8 on C17 equatorial, 0.00
- 2: H18-O1-C2-C3 2°; O1-C2-C3-N4 -2°; O1-C2-N8-C9 71°; hydrogen bond O1-H···N4 2.05 Å, 2.14
- 3: H18-O1-C2-C3 -1°; O1-C2-C3-N4 2°; O1-C2-N8-C9 71°; hydrogen bond O1-H···N4 2.06 Å, 2.30
- 4: H18-O1-C2-C3 15°; O1-C2-C3-N4 -19°; O1-C2-N8-C9 -51°; hydrogen bond O1-H···N4 2.09 Å, 4.64

O[C@@H](c1ncc[nH]1)N1CNC[C@H]2CCCC[C@@H]21

- 1: H18-O1-C2-C3 -162°; O1-C2-C3-N4 174°; O1-C2-N8-C9 149°; C2 on N8 equatorial; C13 on C12 equatorial; C16 on C17 equatorial; C11 on C12 equatorial; N8 on C17 equatorial, 0.00
- 2: H18-O1-C2-C3 169°; O1-C2-C3-N4 -180°; O1-C2-N8-C9 -64°; C2 on N8 equatorial; C13 on C12 equatorial; C16 on C17 equatorial; C11 on C12 equatorial; N8 on C17 equatorial, 1.76
- 3: H18-O1-C2-C3 -24°; O1-C2-C3-N4 16°; O1-C2-N8-C9 -144°; C2 on N8 axial; C13 on C12 equatorial; C16 on C17 equatorial; C11 on C12 equatorial; N8 on C17 equatorial; hydrogen bond O1-H···N4 2.11 Å; hydrogen bond N7-H···N10 2.17 Å, 1.95
- 4: H18-O1-C2-C3 7°; O1-C2-C3-N4 -9°; O1-C2-N8-C9 154°; hydrogen bond O1-H···N4 2.03 Å; hydrogen bond N7-H···N10 1.92 Å, 2.12
- 5: H18-O1-C2-C3 12°; O1-C2-C3-N4 -16°; O1-C2-N8-C9 89°; C2 on N8 axial; C13 on C12 equatorial; C16 on C17 equatorial; C11 on C12 equatorial; N8 on C17 equatorial; hydrogen bond O1-H···N4 2.08 Å, 2.28

O[C@@H](c1ncc[nH]1)c1csc2cnccc12

- 1: H17-O1-C2-C3 19°; O1-C2-C3-N4 -22°; O1-C2-C8-C9 -19°; hydrogen bond O1-H···N4 2.08 Å, 0.00
- 2: H17-O1-C2-C3 19°; O1-C2-C3-N4 -18°; O1-C2-C8-C9 121°; hydrogen bond O1-H···N4 2.10 Å, 0.01
- 3: H17-O1-C2-C3 -24°; O1-C2-C3-N4 22°; O1-C2-C8-C9 -117°; hydrogen bond O1-H···N4 2.14 Å, 1.50
- 4: H17-O1-C2-C3 -180°; O1-C2-C3-N4 -155°; O1-C2-C8-C9 -12°, 1.52

O[C@@H](c1nccc2ccnnc12)[C@@H]1CC[C@@H]2SCC[C@@H]2N1

- 1: H22-O1-C2-C3 -6°; O1-C2-C3-N4 9°; O1-C2-C13-C14 62°; C2 on C13 equatorial; S17 on C16 axial; C19 on C20 equatorial; hydrogen bond O1-H···N4 1.94 Å, 0.00
- 2: H22-O1-C2-C3 -36°; O1-C2-C3-N4 -152°; O1-C2-C13-C14 59°; C2 on C13 equatorial; S17 on C16 axial; C19 on C20 equatorial; hydrogen bond O1-H···N11 1.86 Å, 1.34
- 3: H22-O1-C2-C3 -43°; O1-C2-C3-N4 -151°; O1-C2-C13-C14 -76°; C2 on C13 equatorial; S17 on C16 axial; C19 on C20 equatorial; hydrogen bond O1-H···N11 1.89 Å, 2.92
- 4: H22-O1-C2-C3 -40°; O1-C2-C3-N4 41°; O1-C2-C13-C14 -171°; C2 on C13 equatorial; S17 on C16 axial; C19 on C20 equatorial; hydrogen bond O1-H···N4 2.19 Å, 4.99
- 5: H22-O1-C2-C3 -32°; O1-C2-C3-N4 36°; O1-C2-C13-C14 172°; C2 on C13 axial; S17 on C16 equatorial; C19 on C20 axial; hydrogen bond O1-H···N4 2.10 Å, 5.04